Enthalpies of homolysis, calculated (isolated molecules, 298.15 K, machine-learned potential, ±0.5 kcal/mol):

COc1ccccc1O

| bond | radicals formed | enthalpy of homolysis (kcal/mol) |
| --- | --- | --- |
| C-O | methyl radical ([CH3]) + [O]c1ccccc1O | 57.2 |
| C-O | methoxy radical (C[O]) + Oc1[c]cccc1 | 103.2 |
| C-O | COc1[c]cccc1 + hydroxyl radical ([OH]) | 112.2 |
| C-H | [CH2]Oc1ccccc1O + hydrogen atom ([H]) | 98.0 |
| C-H | COc1[c]cccc1O + hydrogen atom ([H]) | 112.7 |
| C-H | COc1c[c]ccc1O + hydrogen atom ([H]) | 113.4 |
| C-H | COc1cc[c]cc1O + hydrogen atom ([H]) | 113.4 |
| C-H | COc1ccc[c]c1O + hydrogen atom ([H]) | 114.8 |
| O-H | COc1ccccc1[O] + hydrogen atom ([H]) | 87.1 |

CC#CP(C)C

| bond | radicals formed | enthalpy of homolysis (kcal/mol) |
| --- | --- | --- |
| C-C | methyl radical ([CH3]) + [C]#CP(C)C | 116.5 |
| C-P | [C]#CC + C[P]C | 110.7 |
| C-P | CC#C[P]C + methyl radical ([CH3]) | 69.9 |
| C-H | [CH2]C#CP(C)C + hydrogen atom ([H]) | 89.2 |
| C-H | [CH2]P(C)C#CC + hydrogen atom ([H]) | 98.6 |

CON1CCN(N)CC1

| bond | radicals formed | enthalpy of homolysis (kcal/mol) |
| --- | --- | --- |
| C-O | methyl radical ([CH3]) + NN1CCN([O])CC1 | 54.6 |
| N-O | methoxy radical (C[O]) + NN1CC[N]CC1 | 55.6 |
| N-N | CON1CC[N]CC1 + amino radical ([NH2]) | 63.7 |
| C-H | [CH2]ON1CCN(N)CC1 + hydrogen atom ([H]) | 96.5 |
| C-H | CON1[CH]CN(N)CC1 + hydrogen atom ([H]) | 96.2 |
| C-H | CON1C[CH]N(N)CC1 + hydrogen atom ([H]) | 94.0 |
| N-H | CON1CCN([NH])CC1 + hydrogen atom ([H]) | 81.8 |

NC(N)C(=O)NCO

| bond | radicals formed | enthalpy of homolysis (kcal/mol) |
| --- | --- | --- |
| C-N | amino radical ([NH2]) + N[CH]C(=O)NCO | 76.6 |
| C-C | N[CH]N + O=[C]NCO | 84.5 |
| C-N | NC(N)[C]=O + [NH]CO | 100.7 |
| C-N | [NH]C(=O)C(N)N + [CH2]O | 101.2 |
| C-O | [CH2]NC(=O)C(N)N + hydroxyl radical ([OH]) | 91.9 |
| N-H | [NH]C(N)C(=O)NCO + hydrogen atom ([H]) | 100.8 |
| C-H | N[C](N)C(=O)NCO + hydrogen atom ([H]) | 80.4 |
| N-H | NC(N)C(=O)[N]CO + hydrogen atom ([H]) | 112.0 |
| C-H | NC(N)C(=O)N[CH]O + hydrogen atom ([H]) | 91.8 |
| O-H | NC(N)C(=O)NC[O] + hydrogen atom ([H]) | 107.4 |

C=CCC(O)CC(C)C

| bond | radicals formed | enthalpy of homolysis (kcal/mol) |
| --- | --- | --- |
| C-C | vinyl radical ([CH]=C) + [CH2]C(O)CC(C)C | 101.0 |
| C-C | allyl radical ([CH2]C=C) + CC(C)C[CH]O | 72.0 |
| C-O | C=CC[CH]CC(C)C + hydroxyl radical ([OH]) | 95.6 |
| C-C | C=CC[CH]O + [CH2]C(C)C | 85.3 |
| C-C | [CH2]C(O)CC=C + isopropyl radical (C[CH]C) | 87.4 |
| C-C | C=CCC(O)C[CH]C + methyl radical ([CH3]) | 87.1 |
| C-H | [CH]=CCC(O)CC(C)C + hydrogen atom ([H]) | 110.0 |
| C-H | C=[C]CC(O)CC(C)C + hydrogen atom ([H]) | 106.5 |
| C-H | C=C[CH]C(O)CC(C)C + hydrogen atom ([H]) | 87.7 |
| C-H | C=CC[C](O)CC(C)C + hydrogen atom ([H]) | 93.0 |
| O-H | C=CCC([O])CC(C)C + hydrogen atom ([H]) | 106.2 |
| C-H | C=CCC(O)[CH]C(C)C + hydrogen atom ([H]) | 99.6 |
| C-H | C=CCC(O)C[C](C)C + hydrogen atom ([H]) | 95.4 |
| C-H | [CH2]C(C)CC(O)CC=C + hydrogen atom ([H]) | 101.6 |

Nc1ncc(Br)nn1

| bond | radicals formed | enthalpy of homolysis (kcal/mol) |
| --- | --- | --- |
| C-N | amino radical ([NH2]) + Brc1cn[c]nn1 | 113.1 |
| C-Br | Nc1nc[c]nn1 + bromine atom ([Br]) | 78.3 |
| N-H | [NH]c1ncc(Br)nn1 + hydrogen atom ([H]) | 103.5 |
| C-H | Nc1n[c]c(Br)nn1 + hydrogen atom ([H]) | 106.3 |

CC(=O)C=CC=O

| bond | radicals formed | enthalpy of homolysis (kcal/mol) |
| --- | --- | --- |
| C-C | methyl radical ([CH3]) + O=[C]C=CC=O | 86.0 |
| C-C | acetyl radical (C[C]=O) + [CH]=CC=O | 95.3 |
| C-C | [CH]=CC(C)=O + formyl radical ([CH]=O) | 95.2 |
| C-H | [CH2]C(=O)C=CC=O + hydrogen atom ([H]) | 96.2 |
| C-H | CC(=O)[C]=CC=O + hydrogen atom ([H]) | 109.2 |
| C-H | CC(=O)C=[C]C=O + hydrogen atom ([H]) | 110.6 |
| C-H | CC(=O)C=C[C]=O + hydrogen atom ([H]) | 91.3 |

C#CCOC(=O)C(C)O

| bond | radicals formed | enthalpy of homolysis (kcal/mol) |
| --- | --- | --- |
| C-C | [C]#C + [CH2]OC(=O)C(C)O | 121.3 |
| C-O | C#C[CH2] + CC(O)C([O])=O | 76.6 |
| C-O | C#CC[O] + CC(O)[C]=O | 100.9 |
| C-C | C#CCO[C]=O + C[CH]O | 90.5 |
| C-C | C#CCOC(=O)[CH]O + methyl radical ([CH3]) | 76.2 |
| C-O | C#CCOC(=O)[CH]C + hydroxyl radical ([OH]) | 89.1 |
| C-H | [C]#CCOC(=O)C(C)O + hydrogen atom ([H]) | 133.8 |
| C-H | C#C[CH]OC(=O)C(C)O + hydrogen atom ([H]) | 87.9 |
| C-H | C#CCOC(=O)[C](C)O + hydrogen atom ([H]) | 81.8 |
| C-H | C#CCOC(=O)C([CH2])O + hydrogen atom ([H]) | 102.9 |
| O-H | C#CCOC(=O)C(C)[O] + hydrogen atom ([H]) | 110.0 |